# Computed geometry (isolated molecules, Å, at the energy minimum)

24
C6H11N5OS
H -2.85 -0.85 2.98
H 1.05 0.60 -4.97
C 0.45 0.50 1.04
H -0.54 -2.86 2.97
C -1.60 -2.62 2.88
N 0.89 1.48 -1.93
C -1.81 -1.13 3.10
N -0.71 0.84 0.42
H -0.06 1.16 -1.79
H 1.24 -0.84 -3.98
H 0.88 2.85 -0.39
O 2.83 1.17 -3.06
N -1.08 -0.34 2.12
N 0.24 -0.25 2.12
S 2.04 0.95 0.50
H 2.46 2.55 -1.16
H -2.15 -3.18 3.63
C 1.63 0.97 -2.97
H -1.95 -2.91 1.89
H -1.47 -0.82 4.08
C 0.86 0.18 -3.99
H -0.21 0.17 -3.80
C 1.53 2.10 -0.82
N -1.67 0.29 1.13

Structure: CCn1nnc(SCNC(C)=O)n1

40
C14H23ClS2
H -2.40 0.75 1.92
H -1.93 -0.87 1.46
H 2.89 -0.89 1.43
H -0.09 -1.70 -3.20
H -3.65 3.75 -0.09
Cl 0.44 -2.14 1.56
H 3.72 1.29 2.15
C 0.80 -0.39 1.18
H -1.33 -2.16 -0.45
H -4.17 2.11 -0.53
H -0.04 1.48 1.83
C 1.71 -1.05 -1.18
C -0.27 0.41 1.91
H 2.66 -1.17 -0.66
H -2.71 0.21 -0.53
C 1.30 1.33 -0.57
H 0.67 2.06 -0.07
H -2.12 -1.44 -1.84
H 1.89 -2.85 -2.30
H -3.65 2.47 1.13
C 2.74 1.23 1.68
S 3.00 1.64 -0.06
H -0.58 0.39 -1.92
H -0.58 -3.25 -2.54
C -1.75 0.55 -0.13
C -0.19 -2.27 -2.27
H 2.11 1.99 2.14
C -3.48 2.69 0.08
H 1.26 1.55 -1.64
H 1.95 -0.49 -2.09
C 1.17 -2.41 -1.61
H -0.24 0.15 2.96
C 2.17 -0.17 1.83
H 2.05 -0.39 2.90
H 1.10 -3.08 -0.76
C -0.66 -0.15 -0.97
S -1.77 2.35 -0.40
C 0.78 -0.12 -0.36
C -1.67 0.18 1.35
C -1.16 -1.56 -1.34

Structure: CS[C@@H]1CC[C@]2(Cl)CCSC[C@@]23CCCC[C@@H]13

40
C14H23ClS2
H -4.89 0.65 -1.17
S -2.63 0.08 -0.85
C -4.20 0.79 -0.34
H 0.29 3.19 -0.02
H -4.58 0.28 0.54
S 1.87 -0.35 -2.59
H 2.55 2.70 -0.58
C 1.90 -1.18 0.52
H 0.16 -1.59 -1.59
H 3.24 1.09 -0.41
H -0.04 -3.94 1.31
H -4.11 1.86 -0.14
H 2.15 -0.90 1.54
H -1.76 -2.13 1.53
H 3.07 1.67 -2.78
H -0.34 2.04 -1.18
C -0.48 -0.53 0.89
H -2.04 2.54 0.50
C -0.89 -2.00 0.88
C 2.36 1.64 -0.75
C 0.77 -0.26 0.01
C 0.25 -2.89 1.35
H -0.34 0.06 -1.85
H -0.15 -0.31 1.91
C 1.50 -2.66 0.51
H 2.79 -1.04 -0.09
C -0.03 2.16 -0.14
C -1.22 1.87 0.76
H 0.48 -2.66 2.39
C -1.67 0.42 0.67
H -0.95 2.09 1.80
H -2.38 0.21 1.48
H 1.34 -3.01 -0.51
C 0.47 -0.56 -1.47
C 2.16 1.39 -2.24
Cl 1.71 1.62 1.83
H 1.34 1.99 -2.63
H -1.22 -2.31 -0.12
H 2.34 -3.25 0.90
C 1.16 1.24 0.12

Structure: CS[C@@H]1CC[C@]2(Cl)CCSC[C@@]23CCCC[C@H]13

19
C6H11NO
H 1.33 -2.89 -3.22
H 1.55 -0.57 0.41
N -0.00 -1.41 -1.64
C 0.69 0.04 0.20
C -0.67 2.10 0.85
H 2.16 -3.76 -1.90
H -0.89 2.36 3.00
C 1.25 -3.23 -2.19
O 1.15 -2.12 -1.31
H -1.06 0.17 -1.14
H 1.17 1.34 1.75
H -2.30 2.86 2.07
C 0.46 1.13 0.96
C -1.51 2.12 2.13
H 0.39 -3.88 -2.08
H -1.97 1.15 2.30
H -0.26 3.10 0.68
C -0.17 -0.39 -0.89
H -1.31 1.88 -0.00

Structure: CC/C=C\C=N/OC

10
C4H2Cl2N2
C -0.22 -1.02 0.81
H -1.78 0.24 1.61
C -0.99 0.14 0.89
Cl 0.53 2.32 -1.89
N -0.77 1.17 0.06
C 0.99 -0.14 -0.88
N 0.77 -1.17 -0.07
C 0.21 1.02 -0.81
Cl -0.54 -2.32 1.89
H 1.78 -0.24 -1.61

Structure: Clc1cnc(Cl)cn1

22
C7H10FNO3
O -2.47 -0.37 -2.20
H 1.51 0.20 -1.08
H -1.78 2.14 -1.79
H 1.56 -0.74 1.19
C -0.43 -0.75 -0.90
N -1.19 1.39 -1.45
H 0.74 1.19 3.39
H 0.67 -0.58 3.47
C 1.02 0.19 0.99
F 0.75 -1.30 -2.87
H -0.74 -2.45 -2.17
H -0.91 -1.20 -0.03
H -0.81 0.37 3.67
O 0.43 2.71 -0.49
H 0.79 -2.50 -1.26
C 0.13 0.31 3.15
O -0.15 0.26 1.77
C 0.62 0.27 -0.46
C 0.08 -1.86 -1.79
H 1.68 1.03 1.23
C -1.51 0.06 -1.61
C -0.01 1.63 -0.77

Structure: COC[C@@H]1C(=O)NC(=O)[C@H]1CF